Enthalpies of homolysis, calculated (isolated molecules, 298.15 K, some bonds left out, from a machine-learned potential, ±0.02 eV)

CC(=O)NC=C(C(F)F)C1CC1:

{"bond": "C-N", "radicals_formed": "C[C]=O + [NH]C=C(C(F)F)C1CC1", "enthalpy_of_homolysis_ev": 3.558}
{"bond": "C-C", "radicals_formed": "[CH3] + O=[C]NC=C(C(F)F)C1CC1", "enthalpy_of_homolysis_ev": 3.905}
{"bond": "C-H", "radicals_formed": "CC(=O)NC=C([C](F)F)C1CC1 + [H]", "enthalpy_of_homolysis_ev": 4.018}
{"bond": "N-H", "radicals_formed": "CC(=O)[N]C=C(C(F)F)C1CC1 + [H]", "enthalpy_of_homolysis_ev": 4.080}
{"bond": "C-H", "radicals_formed": "CC(=O)NC=C([C]1CC1)C(F)F + [H]", "enthalpy_of_homolysis_ev": 4.097}
{"bond": "C-H", "radicals_formed": "[CH2]C(=O)NC=C(C(F)F)C1CC1 + [H]", "enthalpy_of_homolysis_ev": 4.296}
{"bond": "C-C", "radicals_formed": "CC(=O)NC=[C]C1CC1 + F[CH]F", "enthalpy_of_homolysis_ev": 4.510}
{"bond": "C-F", "radicals_formed": "CC(=O)NC=C([CH]F)C1CC1 + [F]", "enthalpy_of_homolysis_ev": 4.576}
{"bond": "C-H", "radicals_formed": "CC(=O)NC=C(C(F)F)C1[CH]C1 + [H]", "enthalpy_of_homolysis_ev": 4.725}
{"bond": "C-H", "radicals_formed": "CC(=O)N[C]=C(C(F)F)C1CC1 + [H]", "enthalpy_of_homolysis_ev": 4.815}
{"bond": "C-N", "radicals_formed": "CC([NH])=O + [CH]=C(C(F)F)C1CC1", "enthalpy_of_homolysis_ev": 4.893}
{"bond": "C-C", "radicals_formed": "CC(=O)NC=[C]C(F)F + [CH]1CC1", "enthalpy_of_homolysis_ev": 4.954}

CC(=O)NC=C(CF)C1CC1:

{"bond": "C-N", "radicals_formed": "C[C]=O + [NH]C=C(CF)C1CC1", "enthalpy_of_homolysis_ev": 3.523}
{"bond": "C-H", "radicals_formed": "CC(=O)NC=C([CH]F)C1CC1 + [H]", "enthalpy_of_homolysis_ev": 3.662}
{"bond": "C-C", "radicals_formed": "[CH3] + O=[C]NC=C(CF)C1CC1", "enthalpy_of_homolysis_ev": 3.885}
{"bond": "C-H", "radicals_formed": "CC(=O)NC=C(CF)[C]1CC1 + [H]", "enthalpy_of_homolysis_ev": 4.064}
{"bond": "N-H", "radicals_formed": "CC(=O)[N]C=C(CF)C1CC1 + [H]", "enthalpy_of_homolysis_ev": 4.165}
{"bond": "C-F", "radicals_formed": "[CH2]C(=CNC(C)=O)C1CC1 + [F]", "enthalpy_of_homolysis_ev": 4.178}
{"bond": "C-H", "radicals_formed": "[CH2]C(=O)NC=C(CF)C1CC1 + [H]", "enthalpy_of_homolysis_ev": 4.270}
{"bond": "C-C", "radicals_formed": "CC(=O)NC=[C]C1CC1 + [CH2]F", "enthalpy_of_homolysis_ev": 4.378}
{"bond": "C-H", "radicals_formed": "CC(=O)NC=C(CF)C1[CH]C1 + [H]", "enthalpy_of_homolysis_ev": 4.720}
{"bond": "C-H", "radicals_formed": "CC(=O)N[C]=C(CF)C1CC1 + [H]", "enthalpy_of_homolysis_ev": 4.800}
{"bond": "C-C", "radicals_formed": "CC(=O)NC=[C]CF + [CH]1CC1", "enthalpy_of_homolysis_ev": 4.855}
{"bond": "C-N", "radicals_formed": "CC([NH])=O + [CH]=C(CF)C1CC1", "enthalpy_of_homolysis_ev": 4.862}

CC(=O)OC(=CCC(=O)O)C1CC1:

{"bond": "C-O", "radicals_formed": "C[C]=O + [O]C(=CCC(=O)O)C1CC1", "enthalpy_of_homolysis_ev": 2.936}
{"bond": "C-C", "radicals_formed": "[CH2]C=C(OC(C)=O)C1CC1 + O=[C]O", "enthalpy_of_homolysis_ev": 3.373}
{"bond": "C-H", "radicals_formed": "CC(=O)OC(=C[CH]C(=O)O)C1CC1 + [H]", "enthalpy_of_homolysis_ev": 3.502}
{"bond": "C-C", "radicals_formed": "[CH3] + O=[C]OC(=CCC(=O)O)C1CC1", "enthalpy_of_homolysis_ev": 4.038}
{"bond": "C-H", "radicals_formed": "CC(=O)OC(=CCC(=O)O)[C]1CC1 + [H]", "enthalpy_of_homolysis_ev": 4.167}
{"bond": "C-O", "radicals_formed": "CC([O])=O + O=C(O)CC=[C]C1CC1", "enthalpy_of_homolysis_ev": 4.201}
{"bond": "C-H", "radicals_formed": "[CH2]C(=O)OC(=CCC(=O)O)C1CC1 + [H]", "enthalpy_of_homolysis_ev": 4.307}
{"bond": "C-C", "radicals_formed": "[CH]=C(OC(C)=O)C1CC1 + [CH2]C(=O)O", "enthalpy_of_homolysis_ev": 4.361}
{"bond": "C-H", "radicals_formed": "CC(=O)OC(=CCC(=O)O)C1[CH]C1 + [H]", "enthalpy_of_homolysis_ev": 4.720}
{"bond": "C-O", "radicals_formed": "CC(=O)OC(=CC[C]=O)C1CC1 + [OH]", "enthalpy_of_homolysis_ev": 4.747}
{"bond": "O-H", "radicals_formed": "CC(=O)OC(=CCC([O])=O)C1CC1 + [H]", "enthalpy_of_homolysis_ev": 4.757}
{"bond": "C-H", "radicals_formed": "CC(=O)OC(=[C]CC(=O)O)C1CC1 + [H]", "enthalpy_of_homolysis_ev": 4.845}
{"bond": "C-C", "radicals_formed": "CC(=O)O[C]=CCC(=O)O + [CH]1CC1", "enthalpy_of_homolysis_ev": 4.911}

CC(=O)OC(=C[Si](C)(C)C)C1CC1:

{"bond": "C-O", "radicals_formed": "C[C]=O + C[Si](C)(C)C=C([O])C1CC1", "enthalpy_of_homolysis_ev": 3.004}
{"bond": "C-Si", "radicals_formed": "CC(=O)OC(=C[Si](C)C)C1CC1 + [CH3]", "enthalpy_of_homolysis_ev": 3.957}
{"bond": "C-C", "radicals_formed": "[CH3] + C[Si](C)(C)C=C(O[C]=O)C1CC1", "enthalpy_of_homolysis_ev": 4.104}
{"bond": "C-H", "radicals_formed": "CC(=O)OC(=C[Si](C)(C)C)[C]1CC1 + [H]", "enthalpy_of_homolysis_ev": 4.145}
{"bond": "C-O", "radicals_formed": "CC([O])=O + C[Si](C)(C)C=[C]C1CC1", "enthalpy_of_homolysis_ev": 4.157}
{"bond": "C-H", "radicals_formed": "[CH2]C(=O)OC(=C[Si](C)(C)C)C1CC1 + [H]", "enthalpy_of_homolysis_ev": 4.273}
{"bond": "C-H", "radicals_formed": "[CH2][Si](C)(C)C=C(OC(C)=O)C1CC1 + [H]", "enthalpy_of_homolysis_ev": 4.399}
{"bond": "C-Si", "radicals_formed": "[CH]=C(OC(C)=O)C1CC1 + C[Si](C)C", "enthalpy_of_homolysis_ev": 4.647}
{"bond": "C-H", "radicals_formed": "CC(=O)OC(=C[Si](C)(C)C)C1[CH]C1 + [H]", "enthalpy_of_homolysis_ev": 4.721}
{"bond": "C-C", "radicals_formed": "CC(=O)O[C]=C[Si](C)(C)C + [CH]1CC1", "enthalpy_of_homolysis_ev": 4.768}